# Computed geometry and vibrations (gas phase, Å, at the energy minimum)

## C[Si](C)(C)c1cccc(CCC#N)c1, C12H17NSi

31
C12H17NSi
H 0.637 1.176 2.791
C 1.299 -1.454 -2.001
H -0.890 3.500 -3.280
N -2.619 2.407 -0.903
C -0.832 2.516 -2.816
H -2.542 -1.288 1.360
C 0.363 0.595 -0.393
H -0.147 -2.970 3.384
H -1.078 1.773 -3.574
H -2.338 -0.713 3.017
H 0.484 -0.013 4.081
C 0.912 -1.717 -0.690
H 1.874 -0.064 2.993
C 0.581 2.264 -2.264
Si -0.145 -1.001 1.899
C 1.208 -0.163 -2.506
C -1.967 -0.613 1.995
H 1.288 2.419 -3.080
C 0.166 -2.785 2.355
C 0.802 0.128 3.047
H -2.172 0.404 1.659
H 0.986 -2.729 -0.313
H -0.006 1.409 0.223
C -1.846 2.452 -1.762
H 1.510 0.041 -3.527
H 1.224 -3.042 2.279
C 0.434 -0.697 0.140
C 0.737 0.877 -1.705
H 0.797 3.007 -1.496
H 1.672 -2.253 -2.626
H -0.395 -3.465 1.712

Vibrational wavenumbers, cm⁻¹: 19, 32, 51, 87, 105, 134, 156, 167, 173, 180, 191, 193, 200, 253, 266, 308, 358, 371, 386, 441, 517, 528, 611, 630, 677, 691, 702, 704, 719, 767, 770, 804, 821, 832, 863, 866, 879, 917, 932, 964, 994, 998, 1015, 1043, 1107, 1143, 1185, 1201, 1243, 1248, 1286, 1290, 1298, 1302, 1353, 1355, 1377, 1442, 1457, 1459, 1461, 1469, 1471, 1478, 1478, 1495, 1518, 1622, 1642, 2296, 3025, 3026, 3027, 3055, 3061, 3104, 3107, 3108, 3110, 3111, 3112, 3114, 3114, 3146, 3162, 3170, 3194
Zero-point energy: 161.2 kcal/mol
Entropy at 298.15 K (vibrations below 60 cm^-1 counted as 60): 539.7 J/(mol K)
Rotational constants (GHz): 0.868, 0.412, 0.324

## C[Si](C)(C)c1cccc(C[N+](=O)[O-])c1, C10H15NO2Si

29
C10H15NO2Si
C -1.750 2.138 -0.632
C 2.149 -1.499 0.646
O -1.214 -4.739 0.115
O -2.644 -3.176 -0.357
C 1.146 3.110 -0.404
C 1.674 -0.197 0.747
Si -0.145 1.960 0.302
H 1.783 -3.466 -0.144
H 1.312 2.912 -1.463
C 0.230 -2.087 -0.682
H -2.517 1.466 -0.245
H 2.102 2.990 0.109
H -2.127 3.157 -0.543
C -0.576 -3.111 -1.424
H 0.842 4.152 -0.298
H -1.173 -0.521 -1.053
C 1.425 -2.448 -0.068
H -1.620 1.926 -1.695
H -1.165 -2.668 -2.219
H -1.174 1.700 2.539
H 0.514 2.182 2.682
C 0.472 0.194 0.140
C -0.236 -0.777 -0.574
H 0.038 -3.927 -1.791
C -0.402 2.341 2.111
H 2.253 0.526 1.309
N -1.567 -3.736 -0.483
H 3.078 -1.777 1.122
H -0.708 3.378 2.253

Vibrational wavenumbers, cm⁻¹: 16, 19, 34, 79, 95, 106, 155, 170, 179, 183, 192, 199, 241, 253, 258, 344, 375, 434, 476, 506, 538, 630, 654, 677, 696, 701, 704, 712, 763, 768, 780, 821, 863, 865, 866, 905, 919, 928, 954, 992, 1000, 1016, 1110, 1144, 1195, 1209, 1243, 1289, 1289, 1297, 1304, 1346, 1353, 1406, 1447, 1457, 1459, 1461, 1470, 1471, 1478, 1484, 1516, 1612, 1626, 1641, 3027, 3027, 3028, 3108, 3109, 3110, 3111, 3113, 3114, 3115, 3157, 3166, 3181, 3183, 3200
Zero-point energy: 146.0 kcal/mol
Entropy at 298.15 K (vibrations below 60 cm^-1 counted as 60): 534.8 J/(mol K)
Rotational constants (GHz): 1.063, 0.330, 0.287

## Cc1ccc(-c2cccc(CC(F)(F)F)c2)cc1, C15H13F3

31
C15H13F3
C -0.214 -1.087 0.268
C 1.432 -2.730 -0.407
C 0.076 1.386 0.109
C -2.664 1.785 0.140
H 1.380 -5.482 1.495
H 0.829 -5.764 -0.150
C -2.151 0.496 0.209
C -0.770 0.280 0.194
C 1.411 -5.091 0.480
C 0.860 -3.695 0.419
H 2.442 -5.120 0.133
H -3.734 1.939 0.146
F 1.740 5.196 -1.552
H -0.710 -4.060 1.835
H -2.210 3.879 -0.009
H 1.423 3.678 0.485
H 2.298 -2.987 -1.004
C 0.906 -1.446 -0.483
C 0.917 4.140 -1.498
C -0.788 -2.053 1.098
C 0.506 3.853 -0.075
C -0.257 -3.333 1.172
F 1.563 3.108 -2.053
H -1.641 -1.791 1.709
C -0.430 2.681 0.035
F -0.133 4.417 -2.278
C -1.808 2.876 0.050
H -2.822 -0.350 0.256
H 1.148 1.235 0.119
H 0.044 4.761 0.306
H 1.358 -0.722 -1.149

Vibrational wavenumbers, cm⁻¹: 11, 19, 46, 47, 69, 86, 105, 176, 236, 247, 293, 303, 319, 349, 382, 415, 426, 461, 510, 529, 541, 567, 580, 608, 649, 686, 708, 727, 734, 803, 813, 838, 854, 854, 897, 923, 931, 937, 968, 987, 996, 1009, 1018, 1038, 1064, 1068, 1102, 1127, 1133, 1178, 1189, 1206, 1219, 1245, 1284, 1294, 1303, 1328, 1331, 1344, 1350, 1395, 1418, 1432, 1474, 1480, 1496, 1502, 1523, 1560, 1614, 1638, 1657, 1665, 3039, 3077, 3105, 3128, 3133, 3169, 3171, 3178, 3180, 3187, 3189, 3191, 3204
Zero-point energy: 151.9 kcal/mol
Entropy at 298.15 K (vibrations below 60 cm^-1 counted as 60): 534.7 J/(mol K)
Rotational constants (GHz): 0.896, 0.187, 0.162

## Cc1ccc(-c2cccc(CC=O)c2)cc1, C15H14O

30
C15H14O
C 2.969 0.159 -0.142
H 2.901 -0.131 3.219
C -3.523 0.309 -0.104
C 1.176 0.029 1.961
C -2.992 0.945 1.013
H -3.202 0.782 -3.445
C -0.771 0.209 0.400
C 1.604 0.215 -0.389
H 5.494 0.612 0.764
C 3.462 0.031 1.157
C 4.939 -0.066 1.411
H 3.662 0.223 -0.971
H -0.671 -0.975 -1.388
C -1.318 -0.422 -0.718
H 0.484 -0.041 2.789
C 0.684 0.150 0.660
H -3.644 1.485 1.685
C -1.628 0.897 1.264
H -1.219 1.410 2.123
C -2.688 -0.383 -0.976
H -2.837 -2.069 -2.323
C -2.844 -0.263 -3.435
H 5.299 -1.077 1.214
H -4.588 0.344 -0.294
C 2.543 -0.030 2.202
H 1.250 0.335 -1.404
O -2.174 -0.692 -4.342
H -4.317 -1.102 -2.162
H 5.177 0.175 2.445
C -3.227 -1.059 -2.212

Vibrational wavenumbers, cm⁻¹: 16, 18, 43, 58, 69, 95, 145, 180, 262, 286, 302, 316, 357, 413, 418, 456, 472, 523, 559, 572, 619, 653, 698, 717, 731, 801, 802, 835, 840, 853, 889, 919, 926, 967, 987, 995, 1008, 1010, 1020, 1039, 1064, 1069, 1073, 1116, 1133, 1185, 1202, 1206, 1210, 1245, 1287, 1298, 1319, 1334, 1342, 1350, 1417, 1418, 1430, 1468, 1472, 1496, 1502, 1521, 1560, 1613, 1634, 1653, 1665, 1778, 2927, 3039, 3049, 3106, 3119, 3128, 3169, 3171, 3172, 3176, 3186, 3189, 3191, 3203
Zero-point energy: 154.0 kcal/mol
Entropy at 298.15 K (vibrations below 60 cm^-1 counted as 60): 510.4 J/(mol K)
Rotational constants (GHz): 1.021, 0.266, 0.217

## Cc1ccc(Cc2cccc(C(=O)O)c2)cc1, C15H14O2

31
C15H14O2
C -0.811 0.194 -2.513
H -0.870 1.901 0.042
C 1.719 -0.889 -2.245
C 1.417 -0.159 -3.397
C -0.844 1.371 0.985
C -1.519 -0.717 -0.263
H -1.636 -1.779 -0.042
H -0.320 -0.635 6.471
H 2.705 -1.321 -2.134
H 1.034 -1.632 -0.356
C 2.451 0.063 -4.464
H 3.018 0.975 -4.271
C 0.775 -1.069 -1.244
C -0.659 -0.777 4.649
C -0.507 -0.530 -1.365
C -1.139 0.005 1.009
C -0.724 0.006 3.392
O -0.864 -1.963 4.734
H -2.491 -0.357 -0.607
H 3.160 -0.763 -4.502
H -1.286 -1.728 2.279
C -0.442 1.369 3.361
O -0.338 -0.026 5.723
H -0.279 3.104 2.111
H -0.124 0.940 -4.402
H -0.173 1.884 4.270
C 0.138 0.376 -3.516
H -1.802 0.616 -2.629
H 1.989 0.162 -5.445
C -0.503 2.047 2.148
C -1.073 -0.669 2.221

Vibrational wavenumbers, cm⁻¹: 8, 20, 31, 42, 60, 132, 150, 161, 209, 262, 312, 317, 376, 390, 413, 425, 461, 490, 496, 536, 592, 626, 640, 652, 701, 720, 747, 750, 776, 826, 831, 853, 856, 903, 922, 953, 955, 963, 984, 1005, 1011, 1018, 1041, 1065, 1113, 1120, 1129, 1184, 1189, 1193, 1203, 1228, 1245, 1248, 1302, 1329, 1340, 1349, 1354, 1388, 1418, 1443, 1480, 1487, 1497, 1502, 1522, 1555, 1624, 1634, 1656, 1666, 1796, 3038, 3039, 3085, 3105, 3127, 3163, 3164, 3174, 3179, 3182, 3192, 3198, 3222, 3779
Zero-point energy: 158.0 kcal/mol
Entropy at 298.15 K (vibrations below 60 cm^-1 counted as 60): 519.8 J/(mol K)
Rotational constants (GHz): 1.226, 0.193, 0.188